# Conformers (calculated, gas phase, atoms numbered as in the SMILES, hydrogens last, ±0.1 kcal/mol)

## CCC1CCN(F)CC1

conformer: shape | energy above the lowest (kcal/mol)
1: C1-C2-C3-C4 -174°; C2 on C3 equatorial; F7 on N6 equatorial | 0.00
2: C1-C2-C3-C4 -63°; C2 on C3 equatorial; F7 on N6 equatorial | 1.00
3: C1-C2-C3-C4 -176°; C2 on C3 equatorial; F7 on N6 axial | 1.21
4: C1-C2-C3-C4 62°; C2 on C3 equatorial; F7 on N6 axial | 2.12
5: C1-C2-C3-C4 -61° | 6.91

## NC[C@@H]1CCCN[C@@H]1N

1: H10-N1-C2-C3 -64°; N1-C2-C3-C4 60°; N7-C8-N9-H23 -174°; C2 on C3 equatorial; N9 on C8 axial; hydrogen bond N9-H···N1 2.17 Å | 0.00
2: H10-N1-C2-C3 76°; N1-C2-C3-C4 -57°; N7-C8-N9-H23 -46°; C2 on C3 axial; N9 on C8 equatorial | 0.40
3: H10-N1-C2-C3 73°; N1-C2-C3-C4 -67°; N7-C8-N9-H23 -70°; C2 on C3 equatorial; N9 on C8 axial | 0.97
4: H10-N1-C2-C3 -54°; N1-C2-C3-C4 -65°; N7-C8-N9-H23 -68°; C2 on C3 equatorial; N9 on C8 axial | 1.15
5: H10-N1-C2-C3 -82°; N1-C2-C3-C4 64°; N7-C8-N9-H23 -52°; C2 on C3 axial; N9 on C8 equatorial | 1.50

## NC[C@@H]1CCCN[C@H]1N

1: H10-N1-C2-C3 62°; N1-C2-C3-C4 -169°; N7-C8-N9-H23 -63°; C2 on C3 equatorial; N9 on C8 equatorial; hydrogen bond N9-H···N1 2.14 Å | 0.00
2: H10-N1-C2-C3 179°; N1-C2-C3-C4 -169°; N7-C8-N9-H23 54°; C2 on C3 equatorial; N9 on C8 equatorial; hydrogen bond N9-H···N1 2.22 Å | 0.38
3: H10-N1-C2-C3 -68°; N1-C2-C3-C4 68°; N7-C8-N9-H23 -170°; C2 on C3 equatorial; N9 on C8 equatorial | 0.93
4: H10-N1-C2-C3 -53°; N1-C2-C3-C4 -164°; N7-C8-N9-H23 68°; C2 on C3 equatorial; N9 on C8 equatorial; hydrogen bond N1-H···N9 2.28 Å | 1.08
5: H10-N1-C2-C3 75°; N1-C2-C3-C4 -60°; N7-C8-N9-H23 71°; C2 on C3 equatorial; N9 on C8 equatorial | 1.47

## COc1ccc([C@@H]2C=CCC[C@@H]2B(O)O)cc1

1: C1-O2-C3-C4 1°; C5-C6-C7-C8 37°; C11-C12-B13-O14 -14°; C12-B13-O14-H31 -4°; C12-B13-O15-H32 179° | 0.00
2: C1-O2-C3-C4 0°; C5-C6-C7-C8 -159°; C11-C12-B13-O14 24°; C12-B13-O14-H31 175°; C12-B13-O15-H32 5° | 0.22
3: C1-O2-C3-C4 178°; C5-C6-C7-C8 -143°; C11-C12-B13-O14 -10°; C12-B13-O14-H31 -178°; C12-B13-O15-H32 179° | 3.09
4: C1-O2-C3-C4 0°; C5-C6-C7-C8 -140°; C11-C12-B13-O14 -9°; C12-B13-O14-H31 -178°; C12-B13-O15-H32 178° | 3.29
5: C1-O2-C3-C4 0°; C5-C6-C7-C8 -148°; C11-C12-B13-O14 -55°; C12-B13-O14-H31 -179°; C12-B13-O15-H32 178° | 5.13

## COc1ccc([C@@H]2C=CCC[C@H]2B(O)O)cc1

1: C1-O2-C3-C4 0°; C5-C6-C7-C8 60°; C11-C12-B13-O14 167°; C12-B13-O14-H31 -2°; C12-B13-O15-H32 -178° | 0.00
2: C1-O2-C3-C4 -179°; C5-C6-C7-C8 34°; C11-C12-B13-O14 -89°; C12-B13-O14-H31 177°; C12-B13-O15-H32 -4° | 0.88
3: C1-O2-C3-C4 -180°; C5-C6-C7-C8 45°; C11-C12-B13-O14 -116°; C12-B13-O14-H31 -5°; C12-B13-O15-H32 -179° | 0.88

## C[S@@](=O)[C@@H](Cl)COC(F)(F)F

1: C1-S2-C4-Cl5 70°; S2-C4-C6-O7 -62°; C4-C6-O7-C8 179°; C6-O7-C8-F9 -59° | 0.00
2: C1-S2-C4-Cl5 70°; S2-C4-C6-O7 172°; C4-C6-O7-C8 178°; C6-O7-C8-F9 59° | 0.15
3: C1-S2-C4-Cl5 71°; S2-C4-C6-O7 178°; C4-C6-O7-C8 -97°; C6-O7-C8-F9 59° | 0.49
4: C1-S2-C4-Cl5 158°; S2-C4-C6-O7 79°; C4-C6-O7-C8 -179°; C6-O7-C8-F9 -60° | 1.59
5: C1-S2-C4-Cl5 -42°; S2-C4-C6-O7 -66°; C4-C6-O7-C8 -177°; C6-O7-C8-F9 180° | 2.16